Computed deprotonation enthalpies of CSSCCN (isolated molecules, 298.15 K, ±0.4 kcal/mol)

ion formed: atom, deprotonation enthalpy (kcal/mol)
CSSCC[NH-]: N, 388.5